Conformers of CN(C)[C@@H]1NC(=O)[C@H]1C(F)(F)F (calculated, isolated molecules, atoms numbered as in the SMILES, hydrogens last, from a machine-learned potential, ±0.4 kJ/mol)

conformer: shape | ΔE (kJ/mol)
1: C1-N2-C4-N5 58°; C6-C8-C9-F10 46° | 0.00
2: C1-N2-C4-N5 44°; C6-C8-C9-F10 -75° | 2.48
3: C1-N2-C4-N5 -64°; C6-C8-C9-F10 -73° | 4.01